# Reaction thermochemistry (computed, gas phase, 298.15 K, ±0.5 kcal/mol)

reaction: type | ΔH (kcal/mol) | ΔG (kcal/mol)
CC=CP(=O)(O)O + hydrogen bromide, Br ⇌ CC(Br)CP(=O)(O)O: addition of hydrogen bromide to the C=C bond | -16.7 | -5.0
CC=CP(=O)(O)O + 1,3-butadiene, C=CC=C ⇌ CC1CC=CCC1P(=O)(O)O: Diels-Alder reaction with 1,3-butadiene | -38.1 | -23.0
CC=CP(=O)(O)O + bromine, BrBr ⇌ CC(Br)C(Br)P(=O)(O)O: addition of bromine to the C=C bond | -23.9 | -12.1
CC=CP(=O)(O)O + water, O ⇌ CCC(O)P(=O)(O)O: addition of water to the C=C bond | -5.0 | 6.1
CSCCC(C)[N+](=O)[O-] + chlorine, ClCl ⇌ CC(CCSCCl)[N+](=O)[O-] + hydrogen chloride, Cl: chlorination of a saturated carbon | -27.4 | -26.4
CSCCC(C)[N+](=O)[O-] + hydrogen peroxide, OO ⇌ CC(CCS(C)=O)[N+](=O)[O-] + water, O: oxidation of the sulfur atom with hydrogen peroxide | -52.9 | -51.3
CSCCC(C)[N+](=O)[O-] + 3 hydrogen, [H][H] ⇌ CSCCC(C)N + 2 water, O: reduction of the nitro group with hydrogen | -102.3 | -98.8
CSCCC(C)[N+](=O)[O-] + methane, C ⇌ CC(C)[N+](=O)[O-] + CCSC: exchange of groups with methane | 3.0 | 0.5
acetamidocyclopropane, CC(=O)NC1CC1 + chlorine, ClCl ⇌ CC(=O)NC1CC1Cl + hydrogen chloride, Cl: chlorination of a saturated carbon | -27.8 | -27.3
acetamidocyclopropane, CC(=O)NC1CC1 + hydrogen, [H][H] ⇌ CCCNC(C)=O: opening of the three-membered ring with hydrogen | -37.7 | -30.0
acetamidocyclopropane, CC(=O)NC1CC1 + methane, C ⇌ ethane, CC + O=CNC1CC1: exchange of groups with methane | 8.7 | 8.5
acetamidocyclopropane, CC(=O)NC1CC1 + hydrogen, [H][H] ⇌ CC(=O)NC(C)C: opening of the three-membered ring with hydrogen | -40.4 | -32.5
N#CCBCCl + chlorine, ClCl ⇌ N#CC(Cl)BCCl + hydrogen chloride, Cl: chlorination of a saturated carbon | -21.4 | -21.1
N#CCBCCl + water, O ⇌ NC(=O)CBCCl: addition of water to the C≡N bond | -16.6 | -5.4
N#CCBCCl + chlorine, ClCl ⇌ N#CCBC(Cl)Cl + hydrogen chloride, Cl: chlorination of a saturated carbon | -24.7 | -24.4